## Computed dissociation curves of O=C(O)CC=S and c1cc[nH]c1, H···C (gas phase, molecules kept rigid in the shapes that they have in contact, zero with the same shapes far apart, machine-learned potential, ±0.4 kJ/mol)

distance (Å),energy (kJ/mol)
1.82,-19.7
2.02,-32.7
2.22,-35.6
2.42,-33.9
2.62,-30.3
2.92,-24.2
3.22,-18.8
3.72,-12.1
4.22,-8.0
5.22,-3.8
6.22,-2.0
8.22,-0.7